Reaction energies, computed (isolated molecules, 298.15 K, ±0.6 kcal/mol)

reaction	ΔH (kcal/mol)	ΔG (kcal/mol)
CC(C#N)C(F)(F)F + O (water) → CC(C(N)=O)C(F)(F)F	-19.9	-8.4
CC(C#N)C(F)(F)F + ClCl (chlorine) → CC(Cl)(C#N)C(F)(F)F + Cl (hydrogen chloride)	-21.5	-20.6
CC(C#N)C(F)(F)F + C (methane) → CC(C)C#N + FC(F)F (fluoroform)	3.7	2.0
CC(C#N)C(F)(F)F + C (methane) → CC (ethane) + N#CCC(F)(F)F	4.3	3.3
CC(C#N)C(F)(F)F + ClCl (chlorine) → N#CC(CCl)C(F)(F)F + Cl (hydrogen chloride)	-23.7	-23.3